## Geometry (calculated, isolated molecules, Å, at the energy minimum)

28
C7H11F3N2O5
H -0.9209 0.6494 -1.1285
O -0.7096 -2.0909 2.4698
O -1.4974 -3.2350 0.3165
O -1.4190 2.3969 -0.1524
H 0.0546 2.0868 -3.0850
O -2.1149 -1.3616 -0.5853
O 0.9284 -1.1120 -0.4914
C -1.3112 0.1429 1.6355
H 1.4751 1.2508 -1.3724
H -1.4234 2.9749 -0.9261
C 0.5110 -0.6735 0.7963
N 0.2401 2.7333 -2.3296
H -1.3016 0.3485 2.7017
H -2.2819 0.3759 1.2110
H 1.3039 -0.8175 1.5281
H 1.1717 2.7465 -0.4715
F 3.0578 -1.5405 -0.0134
C -0.1067 0.7386 0.8595
H 0.4915 1.4383 1.4414
N -1.5597 -2.0150 0.2751
H -0.5807 -2.9941 2.1486
F 2.1035 -2.4412 -1.7203
C 1.9082 -2.0339 -0.4839
C -0.4722 1.3900 -0.4585
C 0.7277 2.0165 -1.1499
F 1.6032 -3.0891 0.2773
H 0.9269 3.3920 -2.6661
C -0.8044 -1.2769 1.3736
SMILES: NC[C@H](O)[C@H]1C[C@@](O)([N+](=O)[O-])[C@H]1OC(F)(F)F

28
C7H11F3N2O5
O -0.5207 -1.3967 1.8845
H -0.4443 1.9788 -0.2987
H 2.7044 0.1193 -1.6510
H 2.0863 0.6591 -4.0875
F -2.3965 -2.4442 1.3013
C 0.6317 -0.3489 -1.3073
H 1.5752 1.4373 -1.9950
C 0.5927 0.0913 0.1357
H 1.5022 -0.1988 0.6609
H 0.8185 -1.4307 -1.3388
H -1.5245 -0.3963 0.3506
C -0.5476 1.0561 1.6590
O 0.2151 1.0872 2.7957
N -1.9182 1.6511 1.9445
F -0.8556 -3.4607 2.4100
C -1.0800 -2.5501 1.4830
F -0.5633 -2.9825 0.3274
H 1.0316 2.2543 0.6964
N 1.5963 0.0040 -3.4963
C 1.7288 0.3613 -2.0846
H -0.4657 -0.0520 -2.8404
H 1.9892 -0.9106 -3.6747
O -2.3314 1.5208 3.0864
H -0.2629 0.6188 3.4900
O -2.5299 2.1436 1.0146
O -0.6248 -0.0652 -1.8876
C -0.6328 -0.3161 0.9707
C 0.2261 1.5698 0.4514
SMILES: NC[C@H](O)[C@H]1C[C@@](O)([N+](=O)[O-])[C@@H]1OC(F)(F)F

18
C6H7ClFNO2
H 0.7475 1.0364 -1.5317
O -1.2571 0.9175 1.1415
H 1.1700 1.4201 0.1439
C 0.3542 1.3984 -0.5774
O 0.1592 -3.1567 0.0542
H -0.7827 2.8504 -1.4816
C -0.5616 -2.1050 -0.3820
H 1.7526 -3.3592 1.3927
H -1.2877 1.8771 1.0263
F 1.6326 -0.4909 1.7712
Cl -1.7939 -2.4477 -1.4921
C 0.9158 -1.3211 1.0220
H -1.5008 0.3512 -0.8302
C -0.7136 0.4331 -0.0697
C 1.0831 -2.6582 0.9352
H 0.4779 3.4484 -0.6454
C -0.1602 -0.9285 0.1629
N -0.2352 2.7346 -0.6397
SMILES: NC[C@H](O)c1c(F)coc1Cl

38
C14H14FN5O3S
C -1.3175 2.0796 1.0472
C -2.2689 -1.4359 3.1155
N -3.1996 -2.4517 1.1361
N -1.8773 -0.3188 2.5358
H 3.7370 -2.6750 -3.0824
S 1.9250 0.4206 1.9971
H 0.8101 0.1641 -3.7251
H -1.1169 3.1691 -0.7751
C 0.7735 3.1891 0.2746
H 1.2774 -2.0706 -2.6298
C -2.8093 -1.3137 0.5390
C -2.6684 -2.9936 4.4575
H -1.1068 4.1687 0.6768
N 1.9315 -0.1851 -0.7159
H -2.7706 -3.6515 5.3027
N -2.1282 -1.8249 4.4433
O -3.1730 -3.4686 3.2788
C 1.2856 1.9137 -0.2714
C -0.7705 3.2216 0.2556
O 2.7671 0.6353 -3.9182
H 1.9380 -1.8910 -4.2650
F -1.8524 0.8212 -0.8356
H -1.2655 2.1024 2.1271
O 1.2442 1.7240 -1.6234
C -2.1681 -0.2666 1.2231
C 1.7520 -0.0530 -3.2195
H 0.6471 0.1283 2.2855
H 1.1337 3.2786 1.2992
H 3.4420 -1.7233 -1.7818
H 3.5734 0.1413 -3.7055
C 2.0259 -1.5526 -3.2340
C -1.7616 0.9477 0.5072
H -3.0075 -1.2260 -0.5176
C -2.9113 -2.4562 2.4087
C 1.6925 0.7492 0.2926
H 1.1654 4.0273 -0.3016
N 3.4010 -1.7692 -2.7921
C 1.6513 0.4453 -1.8094
SMILES: NC[C@H](O)c1nc(S)c(CC/C=C(\F)c2cnc3ocnc3n2)o1

29
C7H11BN4O6
H 4.0234 0.6199 0.4481
C 1.2751 0.8970 -0.0784
B -3.2599 0.3507 -1.0794
C -0.5209 -1.8054 0.9013
C -1.8492 -1.7850 -1.1215
H -4.9890 -0.3019 -1.7051
H -2.9934 -1.1471 -2.7542
H 2.5747 2.4512 0.6153
O -4.6189 0.3664 -1.1305
O -2.1387 -2.9358 -1.1138
N 2.1436 -0.6906 3.0393
N 3.6829 0.9488 -0.4456
C 1.3847 -0.0004 1.1172
C -2.4078 -0.6883 -1.9616
O -0.8454 -1.2392 -0.2923
H 0.1783 2.2948 0.7452
H 1.1536 0.2867 -0.9698
H 4.4231 1.4864 -0.8720
N 2.2984 0.2105 2.1019
C 0.6254 -1.0946 1.4771
H -1.7089 1.2382 -0.2428
O 0.0902 1.6957 -0.0023
N 1.1367 -1.4714 2.6674
O -1.0852 -2.7058 1.4505
H 2.3388 2.3864 -1.1340
H 0.8336 -2.2388 3.2456
O -2.6765 1.2387 -0.2536
H -1.5717 -0.1446 -2.4053
C 2.5029 1.7773 -0.2466
SMILES: NC[C@H](O)c1nn[nH]c1C(=O)OC(=O)CB(O)O

34
C9H15F3N2O4S
H 0.8472 -1.7594 -2.0663
C 1.4421 -0.8909 -2.3673
H 0.7520 0.5976 3.1649
F -0.5569 -3.0119 3.1109
O -1.9138 0.0085 -1.8459
H -2.3686 1.2207 0.9890
H -0.7893 2.1253 -4.1754
N -1.2889 1.8722 -3.3358
S -0.9681 0.3553 -2.8546
C -0.0263 -1.0285 1.9554
H -2.2096 -1.2665 2.0726
C 0.6683 0.3657 -2.0303
H 1.5634 -0.9347 -3.4460
F -0.6565 -1.1735 4.2295
C -0.2098 1.3592 1.4176
H -1.5875 -0.9893 0.4528
H -1.1989 2.5417 -2.5813
C -1.6247 0.7979 1.6612
H 1.2025 1.2595 -2.3495
C 0.0233 1.5004 -0.0603
O -0.8158 -0.4155 -4.0460
H 3.3529 -1.5409 -2.0819
F 1.2578 -1.9964 3.6769
O 0.5082 0.3709 -0.6170
H -0.1018 2.3586 1.8329
H 1.7024 0.3132 1.7163
C 0.6893 0.3311 2.1102
H 2.6736 -0.9264 -0.7388
C 0.0026 -1.8037 3.2437
H -1.9069 1.0441 2.6850
O -0.2280 2.4890 -0.7048
C -1.4682 -0.7153 1.4979
N 2.7536 -0.8036 -1.7391
H 0.4804 -1.6543 1.2235
SMILES: NC[C@H](OC(=O)[C@H]1CC[C@H](C(F)(F)F)C1)S(N)(=O)=O